## Bond dissociation enthalpies, computed (gas phase, 298.15 K, machine-learned potential, ±0.02 eV)

### Cc1ccc(CPc2ccc(N)cc2)cc1

{"bond": "C-H", "radicals_formed": "Cc1ccc(CPc2c[c]c(N)cc2)cc1 + [H]", "bond_dissociation_enthalpy_ev": 4.903}
{"bond": "C-H", "radicals_formed": "Cc1c[c]c(CPc2ccc(N)cc2)cc1 + [H]", "bond_dissociation_enthalpy_ev": 4.875}
{"bond": "C-H", "radicals_formed": "Cc1[c]cc(CPc2ccc(N)cc2)cc1 + [H]", "bond_dissociation_enthalpy_ev": 4.873}
{"bond": "C-H", "radicals_formed": "Cc1ccc(CPc2[c]cc(N)cc2)cc1 + [H]", "bond_dissociation_enthalpy_ev": 4.864}
{"bond": "C-N", "radicals_formed": "Cc1ccc(CPc2cc[c]cc2)cc1 + [NH2]", "bond_dissociation_enthalpy_ev": 4.539}
{"bond": "C-C", "radicals_formed": "[CH3] + Nc1ccc(PCc2cc[c]cc2)cc1", "bond_dissociation_enthalpy_ev": 4.478}
{"bond": "C-C", "radicals_formed": "Cc1cc[c]cc1 + [CH2]Pc1ccc(N)cc1", "bond_dissociation_enthalpy_ev": 4.363}
{"bond": "N-H", "radicals_formed": "Cc1ccc(CPc2ccc([NH])cc2)cc1 + [H]", "bond_dissociation_enthalpy_ev": 3.941}
{"bond": "C-H", "radicals_formed": "[CH2]c1ccc(CPc2ccc(N)cc2)cc1 + [H]", "bond_dissociation_enthalpy_ev": 3.859}
{"bond": "C-P", "radicals_formed": "Cc1ccc(C[PH])cc1 + Nc1cc[c]cc1", "bond_dissociation_enthalpy_ev": 3.820}
{"bond": "C-H", "radicals_formed": "Cc1ccc([CH]Pc2ccc(N)cc2)cc1 + [H]", "bond_dissociation_enthalpy_ev": 3.804}
{"bond": "P-H", "radicals_formed": "Cc1ccc(C[P]c2ccc(N)cc2)cc1 + [H]", "bond_dissociation_enthalpy_ev": 3.421}
{"bond": "C-P", "radicals_formed": "[CH2]c1ccc(C)cc1 + Nc1ccc([PH])cc1", "bond_dissociation_enthalpy_ev": 2.466}

### Cc1ccc(PCP(C)C)cc1

{"bond": "C-H", "radicals_formed": "Cc1[c]cc(PCP(C)C)cc1 + [H]", "bond_dissociation_enthalpy_ev": 4.871}
{"bond": "C-H", "radicals_formed": "Cc1c[c]c(PCP(C)C)cc1 + [H]", "bond_dissociation_enthalpy_ev": 4.861}
{"bond": "C-C", "radicals_formed": "[CH3] + CP(C)CPc1cc[c]cc1", "bond_dissociation_enthalpy_ev": 4.485}
{"bond": "C-H", "radicals_formed": "[CH2]P(C)CPc1ccc(C)cc1 + [H]", "bond_dissociation_enthalpy_ev": 4.220}
{"bond": "C-H", "radicals_formed": "Cc1ccc(P[CH]P(C)C)cc1 + [H]", "bond_dissociation_enthalpy_ev": 4.023}
{"bond": "C-H", "radicals_formed": "[CH2]c1ccc(PCP(C)C)cc1 + [H]", "bond_dissociation_enthalpy_ev": 3.914}
{"bond": "C-P", "radicals_formed": "Cc1cc[c]cc1 + CP(C)C[PH]", "bond_dissociation_enthalpy_ev": 3.691}
{"bond": "P-H", "radicals_formed": "Cc1ccc([P]CP(C)C)cc1 + [H]", "bond_dissociation_enthalpy_ev": 3.355}
{"bond": "C-P", "radicals_formed": "C[P]CPc1ccc(C)cc1 + [CH3]", "bond_dissociation_enthalpy_ev": 3.179}
{"bond": "C-P", "radicals_formed": "[CH2]Pc1ccc(C)cc1 + C[P]C", "bond_dissociation_enthalpy_ev": 3.050}
{"bond": "C-P", "radicals_formed": "Cc1ccc([PH])cc1 + [CH2]P(C)C", "bond_dissociation_enthalpy_ev": 2.786}

### Cc1ccc(PCc2ccc(C#N)cc2)cc1

{"bond": "C-C", "radicals_formed": "Cc1ccc(PCc2cc[c]cc2)cc1 + [C]#N", "bond_dissociation_enthalpy_ev": 5.848}
{"bond": "C-H", "radicals_formed": "Cc1ccc(PCc2c[c]c(C#N)cc2)cc1 + [H]", "bond_dissociation_enthalpy_ev": 4.955}
{"bond": "C-H", "radicals_formed": "Cc1ccc(PCc2[c]cc(C#N)cc2)cc1 + [H]", "bond_dissociation_enthalpy_ev": 4.910}
{"bond": "C-H", "radicals_formed": "Cc1[c]cc(PCc2ccc(C#N)cc2)cc1 + [H]", "bond_dissociation_enthalpy_ev": 4.877}
{"bond": "C-H", "radicals_formed": "Cc1c[c]c(PCc2ccc(C#N)cc2)cc1 + [H]", "bond_dissociation_enthalpy_ev": 4.862}
{"bond": "C-C", "radicals_formed": "[CH3] + N#Cc1ccc(CPc2cc[c]cc2)cc1", "bond_dissociation_enthalpy_ev": 4.496}
{"bond": "C-C", "radicals_formed": "[CH2]Pc1ccc(C)cc1 + N#Cc1cc[c]cc1", "bond_dissociation_enthalpy_ev": 4.420}
{"bond": "C-H", "radicals_formed": "Cc1ccc(P[CH]c2ccc(C#N)cc2)cc1 + [H]", "bond_dissociation_enthalpy_ev": 3.886}
{"bond": "C-H", "radicals_formed": "[CH2]c1ccc(PCc2ccc(C#N)cc2)cc1 + [H]", "bond_dissociation_enthalpy_ev": 3.872}
{"bond": "C-P", "radicals_formed": "Cc1cc[c]cc1 + N#Cc1ccc(C[PH])cc1", "bond_dissociation_enthalpy_ev": 3.801}
{"bond": "P-H", "radicals_formed": "Cc1ccc([P]Cc2ccc(C#N)cc2)cc1 + [H]", "bond_dissociation_enthalpy_ev": 3.472}
{"bond": "C-P", "radicals_formed": "Cc1ccc([PH])cc1 + [CH2]c1ccc(C#N)cc1", "bond_dissociation_enthalpy_ev": 2.501}

### ClCPCc1ccccc1

{"bond": "C-H", "radicals_formed": "ClCPCc1[c]cccc1 + [H]", "bond_dissociation_enthalpy_ev": 4.907}
{"bond": "C-H", "radicals_formed": "ClCPCc1cc[c]cc1 + [H]", "bond_dissociation_enthalpy_ev": 4.900}
{"bond": "C-H", "radicals_formed": "ClCPCc1c[c]ccc1 + [H]", "bond_dissociation_enthalpy_ev": 4.885}
{"bond": "C-C", "radicals_formed": "[CH2]PCCl + [c]1ccccc1", "bond_dissociation_enthalpy_ev": 4.380}
{"bond": "C-H", "radicals_formed": "Cl[CH]PCc1ccccc1 + [H]", "bond_dissociation_enthalpy_ev": 4.120}
{"bond": "C-H", "radicals_formed": "ClCP[CH]c1ccccc1 + [H]", "bond_dissociation_enthalpy_ev": 3.849}
{"bond": "P-H", "radicals_formed": "ClC[P]Cc1ccccc1 + [H]", "bond_dissociation_enthalpy_ev": 3.519}
{"bond": "C-Cl", "radicals_formed": "[Cl] + [CH2]PCc1ccccc1", "bond_dissociation_enthalpy_ev": 3.477}
{"bond": "C-P", "radicals_formed": "[CH2]Cl + [PH]Cc1ccccc1", "bond_dissociation_enthalpy_ev": 3.101}
{"bond": "C-P", "radicals_formed": "[PH]CCl + [CH2]c1ccccc1", "bond_dissociation_enthalpy_ev": 2.753}

### Clc1ccc(CPc2ccc(Cl)cc2)cc1

{"bond": "C-H", "radicals_formed": "Clc1[c]cc(CPc2ccc(Cl)cc2)cc1 + [H]", "bond_dissociation_enthalpy_ev": 4.958}
{"bond": "C-H", "radicals_formed": "Clc1[c]cc(PCc2ccc(Cl)cc2)cc1 + [H]", "bond_dissociation_enthalpy_ev": 4.957}
{"bond": "C-H", "radicals_formed": "Clc1c[c]c(CPc2ccc(Cl)cc2)cc1 + [H]", "bond_dissociation_enthalpy_ev": 4.892}
{"bond": "C-H", "radicals_formed": "Clc1c[c]c(PCc2ccc(Cl)cc2)cc1 + [H]", "bond_dissociation_enthalpy_ev": 4.879}
{"bond": "C-C", "radicals_formed": "Clc1cc[c]cc1 + [CH2]Pc1ccc(Cl)cc1", "bond_dissociation_enthalpy_ev": 4.403}
{"bond": "C-Cl", "radicals_formed": "[Cl] + Clc1ccc(PCc2cc[c]cc2)cc1", "bond_dissociation_enthalpy_ev": 4.218}
{"bond": "C-Cl", "radicals_formed": "Clc1ccc(CPc2cc[c]cc2)cc1 + [Cl]", "bond_dissociation_enthalpy_ev": 4.206}
{"bond": "C-H", "radicals_formed": "Clc1ccc([CH]Pc2ccc(Cl)cc2)cc1 + [H]", "bond_dissociation_enthalpy_ev": 3.886}
{"bond": "C-P", "radicals_formed": "[PH]Cc1ccc(Cl)cc1 + Clc1cc[c]cc1", "bond_dissociation_enthalpy_ev": 3.792}
{"bond": "P-H", "radicals_formed": "Clc1ccc(C[P]c2ccc(Cl)cc2)cc1 + [H]", "bond_dissociation_enthalpy_ev": 3.458}
{"bond": "C-P", "radicals_formed": "[CH2]c1ccc(Cl)cc1 + [PH]c1ccc(Cl)cc1", "bond_dissociation_enthalpy_ev": 2.511}

### FC(F)(F)CPC(F)(F)F

{"bond": "C-F", "radicals_formed": "[F] + F[C](F)CPC(F)(F)F", "bond_dissociation_enthalpy_ev": 5.468}
{"bond": "C-F", "radicals_formed": "F[C](F)PCC(F)(F)F + [F]", "bond_dissociation_enthalpy_ev": 5.259}
{"bond": "C-H", "radicals_formed": "FC(F)(F)[CH]PC(F)(F)F + [H]", "bond_dissociation_enthalpy_ev": 4.325}
{"bond": "C-C", "radicals_formed": "F[C](F)F + [CH2]PC(F)(F)F", "bond_dissociation_enthalpy_ev": 4.121}
{"bond": "P-H", "radicals_formed": "FC(F)(F)C[P]C(F)(F)F + [H]", "bond_dissociation_enthalpy_ev": 3.549}
{"bond": "C-P", "radicals_formed": "[CH2]C(F)(F)F + FC(F)(F)[PH]", "bond_dissociation_enthalpy_ev": 3.219}
{"bond": "C-P", "radicals_formed": "FC(F)(F)C[PH] + F[C](F)F", "bond_dissociation_enthalpy_ev": 3.171}

### FC(F)(F)OCP

{"bond": "C-F", "radicals_formed": "[F] + F[C](F)OCP", "bond_dissociation_enthalpy_ev": 5.561}
{"bond": "C-O", "radicals_formed": "F[C](F)F + [O]CP", "bond_dissociation_enthalpy_ev": 4.219}
{"bond": "C-H", "radicals_formed": "FC(F)(F)O[CH]P + [H]", "bond_dissociation_enthalpy_ev": 4.157}
{"bond": "C-O", "radicals_formed": "[O]C(F)(F)F + [CH2]P", "bond_dissociation_enthalpy_ev": 3.989}
{"bond": "P-H", "radicals_formed": "FC(F)(F)OC[PH] + [H]", "bond_dissociation_enthalpy_ev": 3.576}
{"bond": "C-P", "radicals_formed": "[CH2]OC(F)(F)F + [PH2]", "bond_dissociation_enthalpy_ev": 3.000}

### FC(F)(F)OCPCl

{"bond": "C-F", "radicals_formed": "[F] + F[C](F)OCPCl", "bond_dissociation_enthalpy_ev": 5.559}
{"bond": "C-O", "radicals_formed": "F[C](F)F + [O]CPCl", "bond_dissociation_enthalpy_ev": 4.246}
{"bond": "C-H", "radicals_formed": "FC(F)(F)O[CH]PCl + [H]", "bond_dissociation_enthalpy_ev": 4.101}
{"bond": "C-O", "radicals_formed": "[O]C(F)(F)F + [CH2]PCl", "bond_dissociation_enthalpy_ev": 3.936}
{"bond": "Cl-P", "radicals_formed": "FC(F)(F)OC[PH] + [Cl]", "bond_dissociation_enthalpy_ev": 3.519}
{"bond": "P-H", "radicals_formed": "FC(F)(F)OC[P]Cl + [H]", "bond_dissociation_enthalpy_ev": 3.377}
{"bond": "C-P", "radicals_formed": "[CH2]OC(F)(F)F + [PH]Cl", "bond_dissociation_enthalpy_ev": 2.900}